# Acidities, calculated (gas phase, 298.15 K, ±0.5 kcal/mol)

## CC(CC=O)CCN

ion formed       atom  deprotonation enthalpy (kcal/mol)
CC([CH-]C=O)CCN  C     355.5
CC(CC=O)CC[NH-]  N     388.5

## CCc1ccc(N)s1

ion formed        atom  deprotonation enthalpy (kcal/mol)
CCc1ccc([NH-])s1  N     361.4

## NCC(CS)C(F)(F)F

ion formed          atom  deprotonation enthalpy (kcal/mol)
NCC(C[S-])C(F)(F)F  S     342.3